# Isomers (computed, isolated molecules, 298.15 K)

## C11H15NO (±0.01 eV)

| isomer | ΔH relative to the lowest isomer listed (eV) |
| --- | --- |
| NCC/C(O)=C/Cc1ccccc1 | 0.000 |
| NCC/C(O)=C\Cc1ccccc1 | 0.104 |

## C16H27NS (±0.03 eV)

| isomer | ΔH relative to the lowest isomer listed (eV) |
| --- | --- |
| C#C[C@@H]1[C@@H](C(C)(C)C)S[C@H]2N[C@@H](C)CC[C@]21CC | 1.320 |
| C(=C/[C@@H]1CC[C@H]2NCC[C@@H]2S1)/C1CCCCCC1 | 0.823 |
| C(=N\C1CCCCC1)/[C@@]12CCCC[C@H]1CCCS2 | 0.000 |

## C10H11NO3 (±0.01 eV)

| isomer | ΔH relative to the lowest isomer listed (eV) |
| --- | --- |
| CC(=O)c1c(/C=N\O)cccc1CO | 0.121 |
| CC(=O)c1c(/C=N/O)cccc1CO | 0.000 |

## C15H23BrN3O3P (±0.014 eV)

| isomer | ΔH relative to the lowest isomer listed (eV) |
| --- | --- |
| CO[C@@]1(C(=O)n2cnc(Br)c2)CCC[C@H](N(C(C)=O)P(C)C)C1 | 0.086 |
| CO[C@@]1(C(=O)n2cnc(Br)c2)CCC[C@@H](N(C(C)=O)P(C)C)C1 | 0.000 |

## C14H19NO2 (±0.012 eV)

| isomer | ΔH relative to the lowest isomer listed (eV) |
| --- | --- |
| C=C(C)C/C(=N\Cc1ccc(OC)cc1)OC | 0.000 |
| C=C(C)C/C(=N/Cc1ccc(OC)cc1)OC | 0.181 |

## C10H13ClO2 (±0.02 eV)

| isomer | ΔH relative to the lowest isomer listed (eV) |
| --- | --- |
| COCCOCc1ccc(Cl)cc1 | 0.531 |
| OCCCOCc1ccc(Cl)cc1 | 0.000 |
| ClCCOCOCc1ccccc1 | 0.219 |

## C12H19ClO4 (±0.012 eV)

| isomer | ΔH relative to the lowest isomer listed (eV) |
| --- | --- |
| CC[C@@H]1C[C@@H](Cl)C[C@]2(C(=O)OC)OCOC[C@@H]12 | 0.106 |
| CC[C@@H]1C[C@@H](Cl)C[C@@]2(C(=O)OC)OCOC[C@@H]12 | 0.180 |
| CC[C@@H]1C[C@@H](Cl)C[C@]2(C(=O)OC)OCOC[C@H]12 | 0.125 |
| CC[C@@H]1C[C@H](Cl)C[C@@]2(C(=O)OC)OCOC[C@@H]12 | 0.000 |

## C6H11BrO (±0.008 eV)

| isomer | ΔH relative to the lowest isomer listed (eV) |
| --- | --- |
| O[C@@H]1CCC[C@H](Br)C1 | 0.007 |
| O[C@@H]1CCC[C@@H](Br)C1 | 0.000 |